Bond dissociation enthalpy by substituent (computed, isolated molecules, 298.15 K, ±0.03 eV)

substituent: molecule, product, bond dissociation enthalpy (eV)
isopropyl: CC(C)c1ccc2c(C(N)=O)c[nH]c2c1, CC(C)c1[c]c2[nH]cc(C(N)=O)c2cc1 + [H], 4.900
acetyl: CC(=O)c1ccc2c(C(N)=O)c[nH]c2c1, CC(=O)c1[c]c2[nH]cc(C(N)=O)c2cc1 + [H], 4.907
ethyl: CCc1ccc2c(C(N)=O)c[nH]c2c1, CCc1[c]c2[nH]cc(C(N)=O)c2cc1 + [H], 4.921
H: NC(=O)c1c[nH]c2ccccc12, NC(=O)c1c[nH]c2[c]cccc12 + [H], 4.924
methyl: Cc1ccc2c(C(N)=O)c[nH]c2c1, Cc1[c]c2[nH]cc(C(N)=O)c2cc1 + [H], 4.925
formyl: NC(=O)c1c[nH]c2cc(C=O)ccc12, NC(=O)c1c[nH]c2[c]c(C=O)ccc12 + [H], 4.965
hydroxymethyl: NC(=O)c1c[nH]c2cc(CO)ccc12, NC(=O)c1c[nH]c2[c]c(CO)ccc12 + [H], 4.966
methoxycarbonyl: COC(=O)c1ccc2c(C(N)=O)c[nH]c2c1, COC(=O)c1[c]c2[nH]cc(C(N)=O)c2cc1 + [H], 4.976
hydroxy: NC(=O)c1c[nH]c2cc(O)ccc12, NC(=O)c1c[nH]c2[c]c(O)ccc12 + [H], 4.977
trifluoromethyl: NC(=O)c1c[nH]c2cc(C(F)(F)F)ccc12, NC(=O)c1c[nH]c2[c]c(C(F)(F)F)ccc12 + [H], 4.994
cyano: N#Cc1ccc2c(C(N)=O)c[nH]c2c1, N#Cc1[c]c2[nH]cc(C(N)=O)c2cc1 + [H], 5.003
methylsulfonyl: CS(=O)(=O)c1ccc2c(C(N)=O)c[nH]c2c1, CS(=O)(=O)c1[c]c2[nH]cc(C(N)=O)c2cc1 + [H], 5.014